Electron affinities of radicals (calculated, gas phase, 298.15 K, ±0.5 kcal/mol)

radical: anion, electron affinity (kcal/mol)
[O]OCC=C[SiH3]: [O-]OCC=C[SiH3], 39.2
CC(=O)NC(C)O[O]: CC(=O)NC(C)O[O-], 44.9
[CH2]C(=O)NC(C)OO: [CH2-]C(=O)NC(C)OO, 50.6
[CH2]C(=O)Nc1nccs1: [CH2-]C(=O)Nc1nccs1, 51.4
CC(=O)[N]c1nccs1: CC(=O)[N-]c1nccs1, 69.2
[O]C(CCO)CCO: [O-]C(CCO)CCO, 72.2
CC(=O)[N]C(C)OO: CC(=O)[N-]C(C)OO, 75.9